**Isomers, calculated (gas phase, 298.15 K)**

**C4H9O6P (±0.9 kJ/mol)**

isomer,enthalpy above the lowest of these (kJ/mol)
O=P(O)(O)OC[C@H](O)[C@H]1CO1,9
O=P(O)(O)OC[C@H](O)[C@@H]1CO1,0

**C5H8FNOS (±1.7 kJ/mol)**

isomer,enthalpy above the lowest of these (kJ/mol)
C[S@](=O)C[C@H](C#N)CF,77
C[S@](=O)C[C@@H](F)CC#N,60
CS/C=N/C(=O)CCF,0

**C6H10FN (±1.5 kJ/mol)**

isomer,enthalpy above the lowest of these (kJ/mol)
C/N=C(\CF)C1CC1,126
C=CC/C(CF)=N\C,101
C=C(C)/C(CF)=N\C,93
C=CCC/C(F)=N\C,65
CC(C)C[C@H](F)C#N,0

**C7H8F2O4 (±2 kJ/mol)**

isomer,enthalpy above the lowest of these (kJ/mol)
O=C(CC(F)F)OC(=O)C[C@H]1CO1,78
CC(=O)OCC(=O)/C=C(\O)C(F)F,0

**C13H9N5O2 (±1.3 kJ/mol)**

isomer,enthalpy above the lowest of these (kJ/mol)
O=Cc1cc2cnc(/N=N\c3c[nH]cn3)cc2cc1O,35
O=Cc1cc2cnc(/N=N/c3c[nH]cn3)cc2cc1O,0

**C11H18O3 (±1 kJ/mol)**

isomer,enthalpy above the lowest of these (kJ/mol)
C=C(CO/C=C\C(=O)OC)C(C)(C)C,16
C=C(CO/C=C/C(=O)OC)C(C)(C)C,0